## Effects of one substituent (calculated, isolated molecules, 298.15 K, from a machine-learned potential, ±0.5 kcal/mol)

### Bond dissociation enthalpy

substituent: molecule | product | bond dissociation enthalpy (kcal/mol)
methoxy: COCCc1cccc(C#N)c1 | COCCc1cc[c]c(C#N)c1 + [H] | 114.6
benzyl: N#Cc1cccc(CCCc2ccccc2)c1 | N#Cc1[c]ccc(CCCc2ccccc2)c1 + [H] | 114.7
methoxycarbonyl: COC(=O)CCc1cccc(C#N)c1 | COC(=O)CCc1cc[c]c(C#N)c1 + [H] | 114.7
methyl: CCCc1cccc(C#N)c1 | CCCc1cc[c]c(C#N)c1 + [H] | 114.8
cyano: N#CCCc1cccc(C#N)c1 | N#CCCc1cc[c]c(C#N)c1 + [H] | 114.9

substituent: molecule | product | bond dissociation enthalpy (kcal/mol)
phenyl: CCCOC(=O)Cc1ccccc1 | CCCO[C]=O + [CH2]c1ccccc1 | 81.0
methyl: CCCOC(=O)CC | CCCO[C]=O + [CH2]C | 93.1
dimethoxyphosphoryl: CCCOC(=O)CP(=O)(OC)OC | CCCO[C]=O + [CH2]P(=O)(OC)OC | 93.8
H: CCCOC(C)=O | CCCO[C]=O + [CH3] | 93.9
hydroxymethyl: CCCOC(=O)CCO | CCCO[C]=O + [CH2]CO | 95.9

### Hydrolysis of the C(=O)-O bond with O

substituent: molecule | product | reaction enthalpy (kcal/mol)
carboxy: CS(=O)(=O)COC(=O)C(O)C(=O)O | CS(=O)(=O)CO + O=C(O)C(O)C(=O)O | -1.7
bromo: CS(=O)(=O)COC(=O)C(O)Br | CS(=O)(=O)CO + O=C(O)C(O)Br | -1.4
acetamido: CC(=O)NC(O)C(=O)OCS(C)(=O)=O | CC(=O)NC(O)C(=O)O + CS(=O)(=O)CO | -1.1
ethynyl: C#CC(O)C(=O)OCS(C)(=O)=O | C#CC(O)C(=O)O + CS(=O)(=O)CO | -0.6
tert-butyl: CC(C)(C)C(O)C(=O)OCS(C)(=O)=O | CC(C)(C)C(O)C(=O)O + CS(=O)(=O)CO | 0.3